**Calculated geometry (gas phase, Å, at the energy minimum)**

21
C8H9BrN2S
H -2.1068 2.2376 0.6330
H 0.5052 3.0726 -0.4742
S 1.7355 -2.9420 -1.0105
N 1.1244 -3.7833 0.3172
H -0.7298 2.2813 -1.4865
C -0.6193 -0.7542 1.2977
H 0.3734 -0.2513 -2.2325
C 0.4561 0.8170 -0.3563
C 0.2431 -1.7525 0.5671
N 0.3704 -3.0287 1.0343
H -1.5410 -1.2261 1.6316
C 0.9490 -1.5045 -0.5934
H -0.0897 -0.3832 2.1802
Br -2.1893 -0.1748 -0.9815
H 2.0176 0.0360 -1.6549
C 0.9997 -0.1940 -1.3411
C -1.0812 1.8830 0.6452
C -0.8381 0.3920 0.3393
H 1.1810 0.9072 0.4617
C -0.1575 2.2164 -0.5643
H -0.6028 2.1515 1.5880

Structure: Br[C@]12CC[C@@H]1Cc1snnc1C2

29
C14H14S
C -1.7623 -1.2329 -1.6870
H -0.3857 0.4044 -1.7652
C -0.5342 -1.9017 0.6992
H -0.3758 4.0427 0.5286
C -3.3074 -3.2196 -1.5446
H 0.0983 1.8974 -0.0446
H -0.0784 -2.1566 1.6465
C 1.0145 0.0538 0.5334
H -2.2330 -0.9659 -2.6247
H 0.4788 3.9284 -1.0347
C -0.0905 -0.7744 0.0053
S 2.0204 3.9973 0.8201
H 3.8992 2.2474 1.9152
C 2.1131 -0.5363 1.1559
C 0.4907 4.3705 -0.0410
H -3.8223 -3.7531 -0.7477
C -2.2046 -2.3603 -0.9957
C 3.0945 1.6353 1.5303
C 0.9657 1.4475 0.4151
C -1.5743 -2.6789 0.2059
H -4.0392 -2.6217 -2.0851
H 2.1724 -1.6130 1.2325
C 3.1444 0.2563 1.6499
H 0.4648 5.4533 -0.1347
H -2.9108 -3.9621 -2.2384
C 1.9971 2.2410 0.9087
C -0.7238 -0.4521 -1.1973
H -1.9096 -3.5398 0.7701
H 3.9982 -0.2071 2.1241

Structure: CSc1cccc(-c2ccc(C)cc2)c1

21
C9H8ClFOS
C 0.5666 0.8010 -2.5489
C -0.1719 -0.6925 -0.7946
H 1.8836 -0.3119 -1.2790
O 1.9317 -0.5491 1.5369
H -0.7406 -2.1514 0.6734
C -1.8002 0.5064 -2.1255
H -2.8204 0.7550 -2.3761
C 0.7701 -0.8569 1.4809
C 0.1586 -1.6366 0.3366
H 0.2248 0.6565 4.7301
H 1.3477 1.2758 -3.1234
H -2.2966 -0.8379 -0.5355
C 0.6184 0.6565 3.7202
H 0.8949 -2.3756 0.0233
Cl 0.6731 2.3417 3.1536
C -0.7594 1.0799 -2.8297
F -1.0435 1.9374 -3.8227
H 1.6300 0.2651 3.6853
S -0.4267 -0.3909 2.7189
C 0.8537 -0.0898 -1.5235
C -1.4940 -0.3828 -1.1003

Structure: O=C(Cc1ccc(F)cc1)SCCl

30
C12H15NO2
C -1.6902 1.1574 1.4913
C 1.6500 0.9958 -0.5187
H 3.1679 -0.5922 1.0980
C -1.8222 0.8666 0.1355
C -4.0835 1.0226 1.7609
H -5.1982 0.5742 -0.0185
H -0.7081 1.3381 1.9049
N 2.4062 -1.4133 -0.7203
C 1.4442 -0.4063 -1.1046
C 3.6610 -1.2887 -1.4511
O 0.4434 1.5765 -0.3018
H -0.4988 -1.3763 -1.4071
C -4.2182 0.7344 0.4078
H -2.7110 1.4739 3.3479
C 2.6527 -1.4800 0.7132
C -2.8188 1.2384 2.2987
H 1.5062 -0.2893 -2.1910
C -0.0013 -0.6920 -0.7253
O 2.6805 1.5438 -0.2536
H -3.1963 0.4488 -1.4582
H 3.4587 -1.3059 -2.5213
H -4.9589 1.0865 2.3911
H -0.8750 0.9924 -1.7669
H 4.2902 -2.1444 -1.2112
H 4.2067 -0.3711 -1.2080
C -3.0904 0.6628 -0.4021
H -0.0621 -1.0993 0.2834
H 3.2685 -2.3542 0.9164
H 1.7167 -1.6038 1.2543
C -0.6199 0.7046 -0.7438

Structure: CN(C)[C@H]1C[C@@H](c2ccccc2)OC1=O